**Heats of reaction (computed, gas phase, 298.15 K, ±0.7 kcal/mol)**

reaction: type | heat of reaction (kcal/mol)
- CC(=O)Oc1cc(S)on1 + ClCl ⇌ O=C(CCl)Oc1cc(S)on1 + Cl: chlorination of a saturated carbon | -22.1
- CC(=O)Oc1cc(S)on1 + O ⇌ CC(=O)O + Oc1cc(S)on1: hydrolysis of the C(=O)-O bond | -5.6
- CC(=O)Oc1cc(S)on1 + ClCl ⇌ CC(=O)Oc1noc(S)c1Cl + Cl: chlorination of the aromatic ring | -24.3
- CC(=O)Oc1cc(S)on1 + O[N+](=O)[O-] ⇌ CC(=O)Oc1noc(S)c1[N+](=O)[O-] + O: nitration of the aromatic ring with nitric acid | -25.8
- CC(=O)Oc1cc([N+](=O)[O-])no1 + O ⇌ CC(=O)O + O=[N+]([O-])c1cc(O)on1: hydrolysis of the C(=O)-O bond | -4.2
- CC(=O)Oc1cc([N+](=O)[O-])no1 + O[N+](=O)[O-] ⇌ CC(=O)Oc1onc([N+](=O)[O-])c1[N+](=O)[O-] + O: nitration of the aromatic ring with nitric acid | -15.6
- CC(=O)Oc1cc([N+](=O)[O-])no1 + 3 [H][H] ⇌ CC(=O)Oc1cc(N)no1 + 2 O: reduction of the nitro group with hydrogen | -120.7
- CC(=O)Oc1cc([N+](=O)[O-])no1 + ClCl ⇌ O=C(CCl)Oc1cc([N+](=O)[O-])no1 + Cl: chlorination of a saturated carbon | -21.1
- CC(=O)c1cc(-c2ccccc2)no1 + NO ⇌ CC(=NO)c1cc(-c2ccccc2)no1 + O: oxime formation | -11.9
- CC(=O)c1cc(-c2ccccc2)no1 + O ⇌ CC(O)(O)c1cc(-c2ccccc2)no1: hydration of the carbonyl group | -3.4
- CC(=O)c1cc(-c2ccccc2)no1 + ClCl ⇌ CC(=O)c1cc(-c2ccccc2Cl)no1 + Cl: chlorination of the aromatic ring | -27.2
- CC(=O)c1cc(-c2ccccc2)no1 + C#N ⇌ CC(O)(C#N)c1cc(-c2ccccc2)no1: addition of hydrogen cyanide to the carbonyl group | -7.3
- CC(=O)c1cc(-c2ccccc2)on1 + NO ⇌ CC(=NO)c1cc(-c2ccccc2)on1 + O: oxime formation | -12.3
- CC(=O)c1cc(-c2ccccc2)on1 + O ⇌ CC(O)(O)c1cc(-c2ccccc2)on1: hydration of the carbonyl group | -3.3
- CC(=O)c1cc(-c2ccccc2)on1 + C#N ⇌ CC(O)(C#N)c1cc(-c2ccccc2)on1: addition of hydrogen cyanide to the carbonyl group | -7.7
- CC(=O)c1cc(-c2ccccc2)on1 + [H][H] ⇌ CC(O)c1cc(-c2ccccc2)on1: hydrogenation of the C=O bond | -13.5
- CC(=O)c1cc(C#N)on1 + [H][H] ⇌ CC(O)c1cc(C#N)on1: hydrogenation of the C=O bond | -14.7
- CC(=O)c1cc(C#N)on1 + ClCl ⇌ CC(=O)c1noc(C#N)c1Cl + Cl: chlorination of the aromatic ring | -21.4
- CC(=O)c1cc(C#N)on1 + CO ⇌ COC(C)(O)c1cc(C#N)on1: addition of methanol to the carbonyl group | -8.2
- CC(=O)c1cc(C#N)on1 + C ⇌ CC + N#Cc1cc(C=O)no1: exchange of groups with methane | 11.3
- CC(=O)c1cc(C(=O)O)no1 + NO ⇌ CC(=NO)c1cc(C(=O)O)no1 + O: oxime formation | -12.5
- CC(=O)c1cc(C(=O)O)no1 + CN ⇌ CN=C(C)c1cc(C(=O)O)no1 + O: imine formation with methylamine | -1.8
- CC(=O)c1cc(C(=O)O)no1 + CN ⇌ CNC(=O)c1cc(C(C)=O)on1 + O: condensation of the acid with methylamine | -11.7
- CC(=O)c1cc(C(C)C)on1 + CO ⇌ COC(C)(O)c1cc(C(C)C)on1: addition of methanol to the carbonyl group | -8.4
- CC(=O)c1cc(C(C)C)on1 + ClCl ⇌ CC(=O)c1noc(C(C)C)c1Cl + Cl: chlorination of the aromatic ring | -23.2
- CC(=O)c1cc(C(C)C)on1 + [H][H] ⇌ CC(C)c1cc(C(C)O)no1: hydrogenation of the C=O bond | -13.4
- CC(=O)c1cc(C(C)C)on1 + O[N+](=O)[O-] ⇌ CC(=O)c1noc(C(C)C)c1[N+](=O)[O-] + O: nitration of the aromatic ring with nitric acid | -20.2
- CC(=O)c1cc(C2CC2)on1 + CO ⇌ COC(C)(O)c1cc(C2CC2)on1: addition of methanol to the carbonyl group | -8.0
- CC(=O)c1cc(C2CC2)on1 + C ⇌ CC + O=Cc1cc(C2CC2)on1: exchange of groups with methane | 9.9
- CC(=O)c1cc(C2CC2)on1 + [H][H] ⇌ CC(O)c1cc(C2CC2)on1: hydrogenation of the C=O bond | -13.4
- CC(=O)c1cc(C2CC2)on1 + ClCl ⇌ CC(=O)c1cc(C2(Cl)CC2)on1 + Cl: chlorination of a saturated carbon | -25.8